**Bond lengths and angles, calculated (gas phase, atoms numbered as in the SMILES, hydrogens last)**

CC(=O)[C@@H]1C[C@@H]2COC[C@]2(S(C)(=O)=O)[C@H]1NCc1cnsn1:

bond: length (Å)
C1-C2: 1.508
C2=O3: 1.214
C2-C4: 1.512
C4-C5: 1.524
C5-C6: 1.536
C6-C7: 1.526
C7-O8: 1.425
O8-C9: 1.414
C9-C10: 1.538
C10-S11: 1.793
S11-C12: 1.766
S11=O13: 1.438
S11=O14: 1.437
C10-C15: 1.548
C15-N16: 1.451
N16-C17: 1.463
C17-C18: 1.498
C18:C19: 1.422
C19:N20: 1.320
N20:S21: 1.628
S21:N22: 1.629
C15-C4: 1.543
N22:C18: 1.324
C10-C6: 1.559

angle: value (degrees)
C1-C2-O3: 121.4
C1-C2-C4: 118.5
O3-C2-C4: 120.1
C2-C4-C5: 116.9
C2-C4-C15: 112.4
C5-C4-C15: 101.2
C4-C5-C6: 104.5
C5-C6-C7: 114.3
C5-C6-C10: 105.2
C7-C6-C10: 102.5
C6-C7-O8: 104.7
C7-O8-C9: 104.2
O8-C9-C10: 104.5
C9-C10-S11: 111.8

CC(=O)[C@@H]1C[C@@H]2NC[C@@H](N)[C@H]2N1:

bond: length (Å)
C1-C2: 1.505
C2=O3: 1.212
C2-C4: 1.516
C4-C5: 1.564
C5-C6: 1.516
C6-N7: 1.453
N7-C8: 1.499
C8-C9: 1.550
C9-N10: 1.458
C9-C11: 1.518
C11-N12: 1.453
N12-C4: 1.481
C11-C6: 1.507

angle: value (degrees)
C1-C2-O3: 122.2
C1-C2-C4: 116.4
O3-C2-C4: 121.4
C2-C4-C5: 111.4
C2-C4-N12: 112.3
C5-C4-N12: 107.3
C4-C5-C6: 98.9
C5-C6-N7: 124.5
C5-C6-C11: 100.5
N7-C6-C11: 102.0
C6-N7-C8: 105.1
N7-C8-C9: 107.2
C8-C9-N10: 111.3
C8-C9-C11: 98.6